Bond strengths of COP(=O)(OC)OCC(C)=O, calculated (isolated molecules, 298.15 K, ±0.5 kcal/mol)

bond: radicals formed | bond dissociation enthalpy (kcal/mol)
O-P: C[O] + CO[P](=O)OCC(C)=O | 112.4
O-P: CO[P](=O)OC + CC(=O)C[O] | 111.9
C-H: [CH2]OP(=O)(OC)OCC(C)=O + [H] | 99.5
C-H: [CH2]C(=O)COP(=O)(OC)OC + [H] | 96.5
C-O: [CH3] + COP([O])(=O)OCC(C)=O | 91.8
C-H: COP(=O)(OC)O[CH]C(C)=O + [H] | 90.0
C-C: COP(=O)(OC)OC[C]=O + [CH3] | 85.5
C-O: COP([O])(=O)OC + [CH2]C(C)=O | 84.5
C-C: [CH2]OP(=O)(OC)OC + C[C]=O | 82.3